A distorted molecule, computed forces (meV/Å, ±9) and positions (Å). Atoms in the order of the SMILES, hydrogens last

## C#CCOC(=N)CP(C)C

Energy above the relaxed shape: 1199 meV

{"atoms": ["C", "C", "C", "O", "C", "N", "C", "P", "C", "C", "H", "H", "H", "H", "H", "H", "H", "H", "H", "H", "H", "H"],
 "forces": [[1335.0, -193.0, -110.0], [2231.0, -1939.0, 188.0], [-3210.0, 2442.0, 949.0], [1320.0, 430.0, -264.0], [1999.0, -3732.0, 1105.0], [-622.0, 3354.0, -322.0], [-2918.0, -946.0, -2957.0], [2396.0, 96.0, 1236.0], [-1791.0, 488.0, 3335.0], [-342.0, -401.0, 1671.0], [-2284.0, 1153.0, -12.0], [590.0, -1121.0, -1240.0], [407.0, -410.0, 161.0], [45.0, 170.0, 371.0], [-11.0, 1397.0, 839.0], [675.0, -530.0, 216.0], [261.0, 278.0, -2092.0], [-408.0, -1109.0, -1127.0], [385.0, 208.0, -340.0], [399.0, -228.0, -536.0], [170.0, -29.0, -361.0], [-629.0, 620.0, -712.0]],
 "positions": [[4.194, -0.664, -0.802], [3.224, 0.074, -0.848], [2.046, 0.833, -0.827], [0.871, -0.026, -0.995], [-0.327, 0.619, -1.022], [-0.423, 1.808, -0.739], [-1.328, -0.437, -1.063], [-2.057, -1.146, 0.455], [-0.362, -1.465, 1.329], [-2.463, 0.399, 1.336], [5.188, -1.226, -0.796], [1.869, 1.446, 0.139], [1.965, 1.61, -1.609], [-1.389, 2.097, -0.871], [-1.061, -1.336, -1.72], [-2.237, 0.02, -1.559], [-0.635, -1.79, 2.437], [0.215, -0.521, 1.586], [0.178, -2.303, 0.916], [-2.797, 0.174, 2.375], [-1.685, 1.15, 1.441], [-3.354, 0.809, 0.924]]}

Bond to hydrogen, length, relaxed length, force on H away from its neighbour:
C1–H11 1.142 1.061 -2556
C3–H12 1.158 1.090 -1718
C3–H13 1.105 1.090 -432
N6–H14 1.017 1.013 -43
C7–H15 1.145 1.089 -1581
C7–H16 1.132 1.091 -851
C9–H17 1.187 1.090 -2090
C9–H18 1.136 1.089 -1384
C9–H19 1.079 1.088 161
C10–H20 1.114 1.090 -573
C10–H21 1.086 1.091 67
C10–H22 1.064 1.090 1042